Bond lengths and angles (computed, gas phase, atoms numbered as in the SMILES, hydrogens last)

Nc1ccc([C@H]2C(=O)N[C@H]2CCl)cc1:

| bond | length (Å) |
| --- | --- |
| N1-C2 | 1.395 |
| C2:C3 | 1.397 |
| C3:C4 | 1.386 |
| C4:C5 | 1.396 |
| C5-C6 | 1.498 |
| C6-C7 | 1.542 |
| C7=O8 | 1.202 |
| C7-N9 | 1.366 |
| N9-C10 | 1.458 |
| C10-C11 | 1.506 |
| C11-Cl12 | 1.788 |
| C5:C13 | 1.394 |
| C13:C14 | 1.389 |
| C14:C2 | 1.395 |
| C10-C6 | 1.569 |

| angle | value (degrees) |
| --- | --- |
| N1-C2-C3 | 120.6 |
| N1-C2-C14 | 120.8 |
| C3-C2-C14 | 118.6 |
| C2-C3-C4 | 120.3 |
| C3-C4-C5 | 121.3 |
| C4-C5-C6 | 119.9 |
| C4-C5-C13 | 118.1 |
| C6-C5-C13 | 122.0 |
| C5-C6-C7 | 118.0 |
| C5-C6-C10 | 118.3 |
| C7-C6-C10 | 85.0 |
| C6-C7-O8 | 135.5 |
| C6-C7-N9 | 91.6 |
| O8-C7-N9 | 132.8 |

Nc1ccc([C@H]2C(=O)N[C@@H]2CCl)cc1:

| bond | length (Å) |
| --- | --- |
| N1-C2 | 1.395 |
| C2:C3 | 1.398 |
| C3:C4 | 1.385 |
| C4:C5 | 1.396 |
| C5-C6 | 1.494 |
| C6-C7 | 1.548 |
| C7=O8 | 1.200 |
| C7-N9 | 1.369 |
| N9-C10 | 1.459 |
| C10-C11 | 1.504 |
| C11-Cl12 | 1.788 |
| C5:C13 | 1.392 |
| C13:C14 | 1.389 |
| C14:C2 | 1.394 |
| C10-C6 | 1.562 |

| angle | value (degrees) |
| --- | --- |
| N1-C2-C3 | 120.5 |
| N1-C2-C14 | 120.8 |
| C3-C2-C14 | 118.6 |
| C2-C3-C4 | 120.5 |
| C3-C4-C5 | 121.1 |
| C4-C5-C6 | 120.9 |
| C4-C5-C13 | 118.0 |
| C6-C5-C13 | 121.0 |
| C5-C6-C7 | 117.5 |
| C5-C6-C10 | 118.1 |
| C7-C6-C10 | 84.9 |
| C6-C7-O8 | 135.5 |
| C6-C7-N9 | 91.5 |
| O8-C7-N9 | 133.0 |

Nc1ccc([C@H]2C(=O)N[C@@H]2OC(F)(F)F)cc1:

| bond | length (Å) |
| --- | --- |
| N1-C2 | 1.394 |
| C2:C3 | 1.397 |
| C3:C4 | 1.386 |
| C4:C5 | 1.395 |
| C5-C6 | 1.494 |
| C6-C7 | 1.546 |
| C7=O8 | 1.197 |
| C7-N9 | 1.377 |
| N9-C10 | 1.439 |
| C10-O11 | 1.430 |
| O11-C12 | 1.341 |
| C12-F13 | 1.342 |
| C12-F14 | 1.336 |
| C12-F15 | 1.317 |
| C5:C16 | 1.393 |
| C16:C17 | 1.387 |
| C17:C2 | 1.396 |
| C10-C6 | 1.547 |

| angle | value (degrees) |
| --- | --- |
| N1-C2-C3 | 120.6 |
| N1-C2-C17 | 120.7 |
| C3-C2-C17 | 118.7 |
| C2-C3-C4 | 120.5 |
| C3-C4-C5 | 121.0 |
| C4-C5-C6 | 121.3 |
| C4-C5-C16 | 118.2 |
| C6-C5-C16 | 120.5 |
| C5-C6-C7 | 117.8 |
| C5-C6-C10 | 118.0 |
| C7-C6-C10 | 84.6 |
| C6-C7-O8 | 136.2 |
| C6-C7-N9 | 91.1 |
| O8-C7-N9 | 132.7 |

Nc1ccc([C@H]2CC(=O)N2)cc1:

| bond | length (Å) |
| --- | --- |
| N1-C2 | 1.395 |
| C2:C3 | 1.395 |
| C3:C4 | 1.389 |
| C4:C5 | 1.391 |
| C5-C6 | 1.499 |
| C6-C7 | 1.559 |
| C7-C8 | 1.535 |
| C8=O9 | 1.202 |
| C8-N10 | 1.368 |
| C5:C11 | 1.395 |
| C11:C12 | 1.386 |
| C12:C2 | 1.398 |
| N10-C6 | 1.467 |

| angle | value (degrees) |
| --- | --- |
| N1-C2-C3 | 120.8 |
| N1-C2-C12 | 120.5 |
| C3-C2-C12 | 118.6 |
| C2-C3-C4 | 120.3 |
| C3-C4-C5 | 121.2 |
| C4-C5-C6 | 120.6 |
| C4-C5-C11 | 118.2 |
| C6-C5-C11 | 121.2 |
| C5-C6-C7 | 117.2 |
| C5-C6-N10 | 115.8 |
| C7-C6-N10 | 86.7 |
| C6-C7-C8 | 86.0 |
| C7-C8-O9 | 136.1 |
| C7-C8-N10 | 91.2 |

Nc1ccc([C@H]2CNC2=O)cc1:

| bond | length (Å) |
| --- | --- |
| N1-C2 | 1.398 |
| C2:C3 | 1.395 |
| C3:C4 | 1.388 |
| C4:C5 | 1.394 |
| C5-C6 | 1.500 |
| C6-C7 | 1.553 |
| C7-N8 | 1.463 |
| N8-C9 | 1.365 |
| C9=O10 | 1.203 |
| C5:C11 | 1.395 |
| C11:C12 | 1.388 |
| C12:C2 | 1.395 |
| C9-C6 | 1.544 |

| angle | value (degrees) |
| --- | --- |
| N1-C2-C3 | 120.7 |
| N1-C2-C12 | 120.7 |
| C3-C2-C12 | 118.6 |
| C2-C3-C4 | 120.4 |
| C3-C4-C5 | 121.2 |
| C4-C5-C6 | 121.0 |
| C4-C5-C11 | 118.2 |
| C6-C5-C11 | 120.7 |
| C5-C6-C7 | 118.3 |
| C5-C6-C9 | 116.8 |
| C7-C6-C9 | 85.4 |
| C6-C7-N8 | 87.4 |
| C7-N8-C9 | 95.8 |
| N8-C9-O10 | 132.8 |

Nc1ccc([C@H]2NC(=O)[C@H]2[C@H]2CO2)cc1:

| bond | length (Å) |
| --- | --- |
| N1-C2 | 1.396 |
| C2:C3 | 1.397 |
| C3:C4 | 1.386 |
| C4:C5 | 1.394 |
| C5-C6 | 1.498 |
| C6-N7 | 1.465 |
| N7-C8 | 1.364 |
| C8=O9 | 1.203 |
| C8-C10 | 1.540 |
| C10-C11 | 1.495 |
| C11-C12 | 1.463 |
| C12-O13 | 1.433 |
| C5:C14 | 1.393 |
| C14:C15 | 1.388 |
| C15:C2 | 1.395 |
| C10-C6 | 1.570 |
| O13-C11 | 1.428 |

| angle | value (degrees) |
| --- | --- |
| N1-C2-C3 | 120.6 |
| N1-C2-C15 | 120.6 |
| C3-C2-C15 | 118.7 |
| C2-C3-C4 | 120.7 |
| C3-C4-C5 | 120.8 |
| C4-C5-C6 | 122.2 |
| C4-C5-C14 | 118.3 |
| C6-C5-C14 | 119.5 |
| C5-C6-N7 | 116.8 |
| C5-C6-C10 | 119.2 |
| N7-C6-C10 | 86.5 |
| C6-N7-C8 | 96.5 |
| N7-C8-O9 | 133.2 |
| N7-C8-C10 | 91.4 |